**Bonds broken and formed (computed, gas phase, 298.15 K, bond dissociation enthalpies in kJ/mol, ±1.9 kJ/mol)**

CC1CC(C=O)C1 + hydrogen bromide (Br) → O=CC1CC(Br)C1 + methane (C): ΔH 4.3 kJ/mol
  broken: C-C in CC1CC(C=O)C1 379.4, Br-H in hydrogen bromide (Br) 364.7
  formed: C-Br in O=CC1CC(Br)C1 301.8, C-H in methane (C) 438.0